Reaction thermochemistry (computed, isolated molecules, 298.15 K, from a machine-learned potential, ±0.7 kcal/mol)

| reaction | type | heat of reaction (kcal/mol) |
| --- | --- | --- |
| NCNS(=O)(=O)c1cccc(O)c1 + ClCl = NCNS(=O)(=O)c1cccc(O)c1Cl + Cl | chlorination of the aromatic ring | -27.8 |
| C#Cc1cc(C(C)(C)C)nc(C=O)n1 + ClCl = C#Cc1nc(C=O)nc(C(C)(C)C)c1Cl + Cl | chlorination of the aromatic ring | -22.9 |
| CC(=O)NCNS(=O)(=O)CBr + N = CC(=O)NCNS(=O)(=O)CN + Br | exchange of bromine for amino | -1.3 |
| O=CCC=CC1CO1 + C=CC=C = O=CCC1CC=CCC1C1CO1 | Diels-Alder reaction with 1,3-butadiene | -41.5 |
| CC(=O)C1C=CC(CF)C=C1 + O = CC(=O)C1C=CC(CF)C(O)C1 | addition of water to the C=C bond | -10.9 |
| CN(C=CN)CCF + [H][H] = CN(CCN)CCF | hydrogenation of the C=C bond | -20.2 |
| C#Cc1cccc(S(=O)(=O)NCCN)c1 + ClCl = C#Cc1cccc(S(=O)(=O)NCC(N)Cl)c1 + Cl | chlorination of a saturated carbon | -34.7 |
| COP(=O)(OC)c1ccc(Br)cc1 + O[N+](=O)[O-] = COP(=O)(OC)c1ccc(Br)cc1[N+](=O)[O-] + O | nitration of the aromatic ring with nitric acid | -23.1 |
| O=[N+]([O-])N1CCOC(C(F)(F)F)C1 + ClCl = O=[N+]([O-])N1CCOC(C(F)(F)F)C1Cl + Cl | chlorination of a saturated carbon | -26.7 |
| NCC(O)C(=O)CBr + CO = COC(O)(CBr)C(O)CN | addition of methanol to the carbonyl group | -11.9 |
| CC(Cl)Cc1ccco1 + C = CC(C)Cl + Cc1ccco1 | exchange of groups with methane | 2.3 |
| CCc1nc(C(N)=O)co1 + ClCl = CCc1nc(C(N)=O)c(Cl)o1 + Cl | chlorination of the aromatic ring | -24.3 |